## Geometry, computed (isolated molecules, Å, at the energy minimum)

18
C7H6N2O3
O -0.731 -0.601 -2.322
H -3.163 1.289 -2.096
C 3.368 -0.296 2.244
H 0.108 -1.931 -0.312
H -3.706 -0.259 -1.468
O 3.920 0.563 2.879
O -1.438 0.328 -0.383
H -0.182 2.156 0.954
N 1.475 1.089 1.588
H 3.778 -1.312 2.132
C -2.993 0.215 -2.138
C 2.066 -0.103 1.524
C -1.601 -0.087 -1.685
C 0.330 1.203 0.924
C 0.477 -1.064 0.216
N 1.626 -1.184 0.879
H -3.125 -0.146 -3.151
C -0.211 0.140 0.214

Structure: CC(=O)Oc1cnc(C=O)nc1

21
C7H9N3O2
C -0.073 -0.189 0.925
C 1.147 -1.566 -0.416
N 0.438 -1.397 0.705
N 0.938 -4.058 -0.198
H 1.948 -3.035 -1.714
H -1.304 4.199 1.396
H 0.088 -4.110 -0.744
C -1.659 2.316 0.476
C 0.883 0.581 -1.102
N 1.401 -0.625 -1.328
H -0.646 -0.043 1.831
C 1.741 -2.936 -0.651
C -1.953 3.774 0.634
H 0.646 -3.890 0.756
O -2.444 1.415 0.542
H 2.705 -2.970 -0.138
H 1.077 1.360 -1.828
H -1.743 4.287 -0.302
H -2.994 3.904 0.905
C 0.126 0.845 0.024
O -0.323 2.136 0.229

Structure: CC(=O)Oc1cnc(CN)nc1